Effects of one substituent, computed (gas phase, 298.15 K, ±0.5 kcal/mol)

Bond dissociation enthalpy

| substituent | molecule | product | bond dissociation enthalpy (kcal/mol) |
| --- | --- | --- | --- |
| methylthio | CSC(O)(O)CC1CC1 | CSC(O)(O)[CH]C1CC1 + [H] | 96.5 |
| H | OC(O)CC1CC1 | OC(O)[CH]C1CC1 + [H] | 98.4 |
| cyclopropyl | OC(O)(CC1CC1)C1CC1 | OC(O)([CH]C1CC1)C1CC1 + [H] | 99.0 |
| methyl | CC(O)(O)CC1CC1 | CC(O)(O)[CH]C1CC1 + [H] | 99.1 |
| acetoxy | CC(=O)OC(O)(O)CC1CC1 | CC(=O)OC(O)(O)[CH]C1CC1 + [H] | 99.2 |

Proton affinity

| substituent | molecule | product | proton affinity (kcal/mol) |
| --- | --- | --- | --- |
| trifluoromethyl | FC(F)(F)C(=S)Cc1cccs1 | FC(F)(F)C(=[SH+])Cc1cccs1 | 189.9 |
| H | S=CCc1cccs1 | [SH+]=CCc1cccs1 | 198.6 |
| phenoxy | S=C(Cc1cccs1)Oc1ccccc1 | [SH+]=C(Cc1cccs1)Oc1ccccc1 | 211.9 |
| 2-furyl | S=C(Cc1cccs1)c1ccco1 | [SH+]=C(Cc1cccs1)c1ccco1 | 214.1 |
| dimethylamino | CN(C)C(=S)Cc1cccs1 | CN(C)C(=[SH+])Cc1cccs1 | 222.7 |